Reaction enthalpies from bond strengths (computed, isolated molecules, 298.15 K, bond dissociation enthalpies in kJ/mol, ±2 kJ/mol)

CCCC=CC=O + methane, C → CC(C)CC=CC=O + hydrogen, [H][H]; broken C-H in CCCC=CC=O 415.8, C-H in methane, C 438.0; formed C-C in CC(C)CC=CC=O 373.4, H-H in hydrogen, [H][H] 435.4; ΔH 853.8 - 808.8 = 45.0 kJ/mol

CCCC=CCC(C)=O + ammonia, N → CCCC=CN + acetone, CC(C)=O; broken C-C in CCCC=CCC(C)=O 397.7, N-H in ammonia, N 448.6; formed C-N in CCCC=CN 424.8, C-H in acetone, CC(C)=O 403.2; ΔH 846.3 - 828.0 = 18.3 kJ/mol

CCCC=CCCl + chlorine, ClCl → CCCC=CCl + dichloromethane, ClCCl; broken C-C in CCCC=CCCl 417.4, Cl-Cl in chlorine, ClCl 242.0; formed C-Cl in CCCC=CCl 400.4, C-Cl in dichloromethane, ClCCl 329.8; ΔH 659.4 - 730.2 = -70.8 kJ/mol